Bonds broken and formed (calculated, gas phase, 298.15 K, bond dissociation enthalpies in kcal/mol, ±0.5 kcal/mol):

CS(=O)(=O)CC(=O)Nc1cccc(N)c1 + hydrogen chloride, Cl → CS(=O)(=O)CC(=O)Cl + Nc1cccc(N)c1; broken C-N in CS(=O)(=O)CC(=O)Nc1cccc(N)c1 89.2, Cl-H in hydrogen chloride, Cl 103.0; formed C-Cl in CS(=O)(=O)CC(=O)Cl 82.8, N-H in Nc1cccc(N)c1 90.7; ΔH 192.2 - 173.5 = 18.7 kcal/mol

C=CCOC(=O)C(O)CN + chloromethane, CCl → propene, C=CC + NCC(O)C(=O)OCCl; broken C-C in C=CCOC(=O)C(O)CN 100.2, C-Cl in chloromethane, CCl 83.6; formed C-C in propene, C=CC 101.1, C-Cl in NCC(O)C(=O)OCCl 82.8; ΔH 183.8 - 183.9 = -0.1 kcal/mol

NC(=S)Nc1ccco1 + hydrogen chloride, Cl → 2-chlorofuran, Clc1ccco1 + NC(N)=S; broken C-N in NC(=S)Nc1ccco1 101.5, Cl-H in hydrogen chloride, Cl 103.0; formed C-Cl in 2-chlorofuran, Clc1ccco1 101.1, N-H in NC(N)=S 96.3; ΔH 204.5 - 197.4 = 7.1 kcal/mol